Conformers (calculated, gas phase, atoms numbered as in the SMILES, hydrogens last, ±0.1 kcal/mol)

O=S(=O)(C1CC1)[C@H]1C[C@@H]2CSc3nnccc3C[C@@H]2CCN1

| conformer | shape | energy above the lowest (kcal/mol) |
| --- | --- | --- |
| 1 | O1-S2-C4-C5 -167°; O1-S2-C7-C8 -48° | 0.00 |
| 2 | O1-S2-C4-C5 -157°; O1-S2-C7-C8 63° | 0.63 |
| 3 | O1-S2-C4-C5 -28°; O1-S2-C7-C8 66° | 0.80 |
| 4 | O1-S2-C4-C5 -37°; O1-S2-C7-C8 -172° | 1.12 |
| 5 | O1-S2-C4-C5 33°; O1-S2-C7-C8 -177° | 1.87 |

O=S(=O)([C@H]1CS[C@H]2CCC[C@H]12)[C@@H]1C[C@H]1F

| conformer | shape | energy above the lowest (kcal/mol) |
| --- | --- | --- |
| 1 | O1-S2-C4-C5 -58°; O1-S2-C12-C13 -98° | 0.00 |
| 2 | O1-S2-C4-C5 -75°; O1-S2-C12-C13 165° | 0.58 |
| 3 | O1-S2-C4-C5 -55°; O1-S2-C12-C13 28° | 0.63 |
| 4 | O1-S2-C4-C5 177°; O1-S2-C12-C13 -89° | 0.99 |
| 5 | O1-S2-C4-C5 -178°; O1-S2-C12-C13 -86° | 1.00 |

O=S(=O)([C@H]1CS[C@H]2CCC[C@@H]12)[C@H]1C[C@H]1F

| conformer | shape | energy above the lowest (kcal/mol) |
| --- | --- | --- |
| 1 | O1-S2-C4-C5 77°; O1-S2-C12-C13 -17° | 0.00 |
| 2 | O1-S2-C4-C5 -37°; O1-S2-C12-C13 -31° | 0.02 |
| 3 | O1-S2-C4-C5 -168°; O1-S2-C12-C13 -21° | 1.83 |
| 4 | O1-S2-C4-C5 -60°; O1-S2-C12-C13 -21° | 2.22 |
| 5 | O1-S2-C4-C5 175°; O1-S2-C12-C13 -39° | 2.95 |

O=S(=O)([C@H]1CS[C@H]2CCC[C@@H]12)[C@H]1C[C@@H]1F

| conformer | shape | energy above the lowest (kcal/mol) |
| --- | --- | --- |
| 1 | O1-S2-C4-C5 -172°; O1-S2-C12-C13 92° | 0.00 |
| 2 | O1-S2-C4-C5 -53°; O1-S2-C12-C13 99° | 0.47 |
| 3 | O1-S2-C4-C5 69°; O1-S2-C12-C13 -158° | 1.12 |
| 4 | O1-S2-C4-C5 -168°; O1-S2-C12-C13 -160° | 2.09 |

O=S(=O)([C@H]1CS[C@H]2CCN[C@H]12)[C@@H]1C[C@@H]2C[C@@H]2CCS1

| conformer | shape | energy above the lowest (kcal/mol) |
| --- | --- | --- |
| 1 | O1-S2-C4-C5 177°; O1-S2-C12-C13 68° | 0.00 |
| 2 | O1-S2-C4-C5 24°; O1-S2-C12-C13 74° | 1.93 |
| 3 | O1-S2-C4-C5 167°; O1-S2-C12-C13 69° | 2.54 |
| 4 | O1-S2-C4-C5 -65°; O1-S2-C12-C13 -171° | 2.76 |
| 5 | O1-S2-C4-C5 -162°; O1-S2-C12-C13 -51° | 2.78 |

O=S(=O)([C@H]1CS[C@@H]2CCN[C@@H]21)[C@@H]1C[C@H]2C[C@H]2CCS1

| conformer | shape | energy above the lowest (kcal/mol) |
| --- | --- | --- |
| 1 | O1-S2-C4-C5 175°; O1-S2-C12-C13 66° | 0.00 |
| 2 | O1-S2-C4-C5 65°; O1-S2-C12-C13 -31° | 1.59 |
| 3 | O1-S2-C4-C5 27°; O1-S2-C12-C13 -61° | 1.75 |
| 4 | O1-S2-C4-C5 -84°; O1-S2-C12-C13 -57° | 1.97 |
| 5 | O1-S2-C4-C5 -172°; O1-S2-C12-C13 -60° | 2.72 |